Acidities (calculated, isolated molecules, 298.15 K, ±1.8 kJ/mol)

**CC(=O)CC=N**

ion formed	atom	deprotonation enthalpy (kJ/mol)
CC(=O)[CH-]C=N	C	1443.7
[CH2-]C(=O)CC=N	C	1504.3

**CC(=O)OC=N**

ion formed	atom	deprotonation enthalpy (kJ/mol)
[CH2-]C(=O)OC=N	C	1489.8